A relaxed molecule, calculated positions (Å). Atoms in no particular order

atom x y z
C1 -2.74 3.45 1.56
C2 -0.67 0.52 -0.67
C3 -1.19 0.21 0.59
C4 1.08 -2.53 -0.44
H5 -2.27 0.93 2.30
C6 -0.85 1.80 -1.18
H7 0.45 -0.08 -2.38
H8 0.26 -3.15 -0.77
H9 -0.68 -1.29 -1.81
H10 -1.65 3.77 -0.85
H11 -1.05 -0.78 0.99
H12 3.73 -3.32 1.23
C13 -1.52 2.77 -0.45
N14 -3.31 4.25 2.18
H15 3.68 -2.15 -0.11
O16 1.98 -3.28 0.25
C17 0.05 -0.54 -1.48
C18 -2.04 2.45 0.81
C19 3.12 -2.59 0.72
H20 1.96 -0.62 -0.37
H21 2.83 -1.80 1.42
C22 1.14 -1.23 -0.71
C23 -1.87 1.17 1.32
H24 -0.45 2.05 -2.15

Bonds of each atom but hydrogen, with their lengths:
C1: N14 1.16, C18 1.43
C2: C3 1.40, C6 1.39, C17 1.52
C3: C2 1.40, H11 1.08, C23 1.38
C4: H8 1.08, O16 1.36, C22 1.33
C6: C2 1.39, C13 1.39, H24 1.08
C13: C6 1.39, H10 1.08, C18 1.40
N14: C1 1.16
O16: C4 1.36, C19 1.41
C17: C2 1.52, H7 1.09, H9 1.10, C22 1.50
C18: C1 1.43, C13 1.40, C23 1.39
C19: H12 1.08, H15 1.09, O16 1.41, H21 1.09
C22: C4 1.33, C17 1.50, H20 1.08
C23: C3 1.38, H5 1.09, C18 1.39

Double bond: C4=C22
Triple bond: C1#N14
Aromatic bonds: C2:C3, C2:C6, C3:C23, C6:C13, C13:C18, C18:C23

C4=C22 E: O16 and C17 on opposite sides

SMILES: CO/C=C/Cc1ccc(C#N)cc1

Atoms in the order of the SMILES: C19, O16, C4, C22, C17, C2, C6, C13, C18, C1, N14, C23, C3